## Calculated enthalpies of homolysis of COc1cc(C(N)=O)ccn1 (isolated molecules, 298.15 K, ±0.02 eV)

| bond | radicals formed | enthalpy of homolysis (eV) |
| --- | --- | --- |
| C-H | COc1cc(C(N)=O)[c]cn1 + hydrogen atom ([H]) | 4.910 |
| C-H | COc1[c]c(C(N)=O)ccn1 + hydrogen atom ([H]) | 4.890 |
| N-H | COc1cc(C([NH])=O)ccn1 + hydrogen atom ([H]) | 4.823 |
| C-H | COc1cc(C(N)=O)c[c]n1 + hydrogen atom ([H]) | 4.701 |
| C-O | methoxy radical (C[O]) + NC(=O)c1c[c]ncc1 | 4.546 |
| C-C | COc1c[c]ccn1 + N[C]=O | 4.304 |
| C-N | COc1cc([C]=O)ccn1 + amino radical ([NH2]) | 4.301 |
| C-H | [CH2]Oc1cc(C(N)=O)ccn1 + hydrogen atom ([H]) | 4.275 |
| C-O | methyl radical ([CH3]) + NC(=O)c1ccnc([O])c1 | 3.210 |